Conformers of CC(C)(C)NS(=O)(=O)c1ccnn1C(=O)O, calculated (isolated molecules, atoms numbered as in the SMILES, hydrogens last, machine-learned potential, ±0.004 eV):

| conformer | shape | energy above the lowest (eV) |
| --- | --- | --- |
| 1 | C1-C2-N5-S6 -77°; C2-N5-S6-O7 170°; N5-S6-C9-C10 129°; N12-N13-C14-O15 -174°; N13-C14-O16-H29 -1°; hydrogen bond N5-H···O15 2.06 Å; hydrogen bond O16-H···N12 1.92 Å | 0.000 |
| 2 | C1-C2-N5-S6 -46°; C2-N5-S6-O7 -170°; N5-S6-C9-C10 -125°; N12-N13-C14-O15 166°; N13-C14-O16-H29 179°; hydrogen bond N5-H···O15 2.08 Å | 0.177 |
| 3 | C1-C2-N5-S6 57°; C2-N5-S6-O7 8°; N5-S6-C9-C10 -4°; N12-N13-C14-O15 -177°; N13-C14-O16-H29 -1°; hydrogen bond O16-H···N12 1.94 Å | 0.278 |